# Geometry and vibrations (calculated, gas phase, Å, at the energy minimum)

## C#CC/C=C/[C@@H](OC=C)c1ccc(C)cc1, C15H16O

32
C#CC/C=C/[C@@H](OC=C)c1ccc(C)cc1
H 3.24 -0.82 -3.16
C 2.05 0.74 -3.88
H 0.54 1.55 -5.36
H -4.53 -2.04 1.42
H -3.95 -3.01 0.07
C -3.67 -2.59 1.03
H -3.61 0.08 0.52
C 2.57 0.30 -1.48
C 0.67 2.50 2.02
H 0.70 1.21 -1.77
H -1.04 -3.26 1.27
C -1.18 -2.21 1.03
C 3.02 0.22 -2.92
H 1.83 0.45 1.00
C 0.73 1.67 3.07
C -2.47 -1.70 0.90
C -0.22 -0.04 0.59
C 1.41 0.81 -1.06
H -3.47 -3.43 1.70
C 1.00 0.82 0.38
H 0.55 3.56 2.15
C -1.50 0.48 0.46
O 0.76 2.19 0.70
C 1.25 1.17 -4.67
C -2.61 -0.34 0.61
H -1.63 1.53 0.25
H 3.27 -0.10 -0.76
H 3.96 0.76 -3.03
H 0.93 -1.81 0.99
H 0.66 2.10 4.06
H 0.81 0.60 2.98
C -0.07 -1.39 0.88

Vibrational wavenumbers, cm⁻¹: 26, 30, 31, 40, 67, 78, 112, 149, 161, 195, 236, 254, 272, 316, 325, 334, 362, 410, 418, 461, 532, 571, 614, 646, 650, 656, 681, 708, 731, 759, 801, 831, 835, 854, 863, 894, 959, 963, 976, 986, 990, 995, 1007, 1023, 1040, 1057, 1065, 1130, 1155, 1198, 1217, 1234, 1241, 1242, 1256, 1310, 1326, 1334, 1346, 1357, 1366, 1384, 1417, 1442, 1447, 1473, 1497, 1502, 1553, 1626, 1664, 1678, 1729, 2181, 3023, 3033, 3038, 3064, 3105, 3128, 3148, 3159, 3171, 3171, 3178, 3179, 3196, 3203, 3273, 3463
Zero-point energy: 7.179 eV
Entropy at 298.15 K (vibrations below 60 cm^-1 counted as 60): 547.3 J/(mol K)
Rotational constants (GHz): 0.640, 0.326, 0.253

## N[C@H]1CC[C@H](F)CC1, C6H12FN

20
N[C@H]1CC[C@H](F)CC1
C 1.19 1.13 0.20
H 0.06 -0.51 -2.61
C 0.02 0.74 1.10
H -1.68 -0.17 -0.84
N -1.61 -0.98 1.64
H 0.31 0.84 2.15
H 2.05 0.49 0.40
H 1.19 -1.11 -1.40
C 0.35 -0.43 -1.56
F 1.91 1.28 -2.05
H -1.38 -0.89 2.62
H -0.82 1.42 0.94
H 0.03 1.69 -1.52
C 0.81 0.97 -1.25
C -0.82 -0.81 -0.65
C -0.45 -0.68 0.82
H -1.14 -1.84 -0.86
H -1.92 -1.93 1.49
H 1.50 2.16 0.39
H 0.40 -1.36 1.01

Vibrational wavenumbers, cm⁻¹: 114, 221, 250, 263, 314, 347, 372, 440, 479, 495, 606, 802, 802, 854, 906, 913, 975, 976, 1039, 1064, 1075, 1089, 1129, 1146, 1166, 1223, 1269, 1280, 1284, 1340, 1340, 1346, 1349, 1408, 1413, 1419, 1428, 1490, 1496, 1503, 1514, 1658, 2945, 3030, 3032, 3035, 3039, 3047, 3076, 3080, 3099, 3103, 3494, 3580
Zero-point energy: 4.907 eV
Entropy at 298.15 K (vibrations below 60 cm^-1 counted as 60): 356.3 J/(mol K)
Rotational constants (GHz): 4.329, 1.327, 1.084

## COC(=O)c1coc(C(=O)O)n1, C6H5NO5

17
COC(=O)c1coc(C(=O)O)n1
O 1.63 3.16 1.16
O -0.75 -0.44 -1.78
C -0.06 -0.50 0.44
O -1.12 -2.33 -0.61
C 0.13 -1.02 1.68
C 1.55 2.21 2.10
H -1.34 -0.34 -3.70
H -0.80 -1.97 -3.19
O 1.96 2.35 3.22
H 1.23 2.81 0.35
C 0.90 0.97 1.61
N 0.45 0.79 0.41
H -0.10 -1.96 2.14
H -2.38 -1.37 -2.67
C -1.36 -1.08 -2.91
C -0.70 -1.20 -0.69
O 0.75 -0.08 2.44

Vibrational wavenumbers, cm⁻¹: 51, 75, 94, 115, 149, 175, 205, 283, 320, 331, 441, 474, 585, 618, 627, 657, 746, 782, 799, 821, 856, 969, 977, 1040, 1144, 1172, 1186, 1193, 1229, 1292, 1334, 1363, 1434, 1480, 1498, 1507, 1582, 1618, 1786, 1859, 3070, 3154, 3189, 3308, 3708
Zero-point energy: 3.180 eV
Entropy at 298.15 K (vibrations below 60 cm^-1 counted as 60): 433.5 J/(mol K)
Rotational constants (GHz): 2.388, 0.496, 0.412

## N#CC[SiH2]C#N, C3H4N2Si

10
N#CC[SiH2]C#N
C 0.06 -0.86 0.45
H 0.67 -0.73 1.34
H 1.34 1.19 -0.89
Si -0.01 0.75 -0.52
C 0.62 -1.92 -0.38
N -1.18 2.78 1.37
H -0.90 0.63 -1.68
C -0.73 2.01 0.63
N 1.07 -2.72 -1.09
H -0.94 -1.14 0.77

Vibrational wavenumbers, cm⁻¹: 54, 83, 158, 247, 341, 360, 458, 496, 614, 703, 731, 850, 856, 955, 961, 1180, 1207, 1443, 2238, 2292, 2307, 2319, 3065, 3120
Zero-point energy: 1.676 eV
Entropy at 298.15 K (vibrations below 60 cm^-1 counted as 60): 355.2 J/(mol K)
Rotational constants (GHz): 13.231, 1.226, 1.145

## COC(=O)CC(=N)OCCCO, C7H13NO4

25
COC(=O)CC(=N)OCCCO
H -0.50 -2.51 2.01
H -1.29 -0.26 2.63
H 0.99 2.59 0.24
H 1.55 0.74 -4.01
O 3.34 1.10 -0.81
H -1.24 2.17 0.10
C 1.23 1.53 0.27
O 1.45 1.10 -2.03
O -3.11 -0.42 1.67
C -2.01 -1.02 2.32
H -2.73 0.21 1.03
H 2.79 -0.12 -3.05
N -1.23 1.16 0.17
C -1.33 -2.07 1.46
C -0.82 -1.54 0.13
C -0.04 0.72 0.24
H -0.37 -2.34 -0.45
C 2.25 0.81 -3.19
H -2.40 -1.49 3.22
C 2.14 1.21 -0.89
H 1.78 1.32 1.18
H -1.61 -1.07 -0.44
O 0.25 -0.58 0.31
H -2.04 -2.86 1.23
H 2.96 1.61 -3.36

Vibrational wavenumbers, cm⁻¹: 26, 36, 47, 101, 125, 148, 167, 176, 198, 243, 293, 344, 382, 419, 437, 546, 559, 612, 656, 698, 776, 807, 835, 839, 868, 891, 974, 992, 1026, 1066, 1078, 1115, 1124, 1153, 1186, 1202, 1220, 1227, 1276, 1296, 1329, 1331, 1380, 1404, 1415, 1446, 1462, 1462, 1479, 1480, 1497, 1508, 1512, 1514, 1706, 1808, 3009, 3038, 3068, 3080, 3082, 3089, 3096, 3142, 3143, 3152, 3184, 3546, 3651
Zero-point energy: 5.714 eV
Entropy at 298.15 K (vibrations below 60 cm^-1 counted as 60): 475.1 J/(mol K)
Rotational constants (GHz): 2.054, 0.433, 0.423

## OCc1ccc(S)[nH]1, C5H7NOS

15
OCc1ccc(S)[nH]1
C -1.17 1.17 -0.88
C -0.54 -0.03 -1.30
C 0.17 -0.53 -0.24
C 1.02 -1.75 -0.11
N -0.00 0.33 0.81
H 0.61 -2.43 0.64
H 1.02 -2.27 -1.07
H 0.46 0.26 1.70
H -1.81 1.82 -1.45
O 2.34 -1.46 0.34
H -0.61 -0.49 -2.27
S -1.18 2.70 1.51
H -2.22 2.14 2.14
H 2.72 -0.83 -0.27
C -0.82 1.37 0.44

Vibrational wavenumbers, cm⁻¹: 54, 118, 181, 218, 247, 337, 357, 435, 483, 534, 628, 650, 743, 795, 863, 954, 960, 980, 1005, 1047, 1065, 1156, 1200, 1258, 1293, 1352, 1420, 1426, 1464, 1497, 1514, 1614, 2668, 3042, 3096, 3246, 3266, 3663, 3830
Zero-point energy: 3.140 eV
Entropy at 298.15 K (vibrations below 60 cm^-1 counted as 60): 376.1 J/(mol K)
Rotational constants (GHz): 3.938, 0.963, 0.806